Geometry and vibrations (calculated, gas phase, Å, at the energy minimum)

O=C(S)/C=C/[C@@H](O)F, C4H5FO2S

Frequencies (harmonic, cm-1): 38, 112, 127, 130, 267, 285, 350, 375, 452, 471, 530, 603, 692, 816, 874, 888, 977, 1006, 1033, 1086, 1201, 1229, 1306, 1330, 1380, 1481, 1709, 1749, 2713, 3045, 3195, 3204, 3848
Zero-point energy: 55.0 kcal/mol
Entropy at 298.15 K (vibrations below 60 cm^-1 counted as 60): 389.4 J/(mol K)
Rotational constants (GHz): 4.069, 0.710, 0.624

13
C4H5FO2S
O 0.2531 0.1335 -2.6478
C 0.6656 0.7428 -1.6938
S 1.7028 2.1858 -1.8308
C 0.3766 0.3929 -0.2807
C -0.4545 -0.6099 -0.0033
C -0.8022 -1.0342 1.3837
O -0.3160 -0.1289 2.2980
F -2.1855 -1.1038 1.4782
H 1.7168 2.1555 -3.1680
H 0.8418 0.9734 0.5036
H -0.9152 -1.1703 -0.8065
H -0.4485 -2.0478 1.5880
H -0.4348 -0.4890 3.1793

O=C(S)/C=C\[C@@H](O)F, C4H5FO2S

Frequencies (harmonic, cm-1): 20, 77, 197, 229, 244, 354, 384, 436, 487, 523, 668, 691, 728, 782, 856, 892, 928, 1000, 1020, 1078, 1194, 1264, 1369, 1397, 1440, 1517, 1681, 1723, 2712, 3112, 3167, 3185, 3598
Zero-point energy: 55.7 kcal/mol
Entropy at 298.15 K (vibrations below 60 cm^-1 counted as 60): 377.7 J/(mol K)
Rotational constants (GHz): 3.734, 0.928, 0.865

13
C4H5FO2S
O 1.3410 0.8580 0.6944
C 0.7516 -0.0758 1.1948
S 1.3636 -0.9203 2.6281
C -0.5302 -0.6448 0.7263
C -1.0972 -0.4468 -0.4708
C -0.5861 0.3636 -1.6441
O -0.2046 1.6400 -1.3694
F 0.4714 -0.3617 -2.1913
H 2.4607 -0.1595 2.7139
H -1.0231 -1.3069 1.4268
H -2.0308 -0.9632 -0.6559
H -1.3507 0.4156 -2.4154
H 0.4343 1.6017 -0.6374

CS(=O)(=O)/C=C\C=C\C(=O)O, C6H8O4S

Frequencies (harmonic, cm-1): 13, 40, 77, 119, 165, 193, 217, 242, 259, 323, 345, 400, 478, 511, 525, 584, 614, 654, 696, 749, 766, 816, 904, 925, 975, 978, 992, 1036, 1092, 1178, 1196, 1236, 1288, 1322, 1352, 1379, 1397, 1406, 1459, 1462, 1624, 1682, 1796, 3058, 3147, 3164, 3175, 3195, 3196, 3233, 3781
Zero-point energy: 87.8 kcal/mol
Entropy at 298.15 K (vibrations below 60 cm^-1 counted as 60): 449.2 J/(mol K)
Rotational constants (GHz): 2.532, 0.393, 0.368

19
C6H8O4S
C 1.1301 1.8894 -2.1160
S 0.1807 2.2117 -0.6624
O 0.2963 3.6063 -0.3597
O -1.1091 1.6145 -0.8426
C 1.0746 1.3588 0.5916
C 0.7885 0.1515 1.1036
C -0.2830 -0.7536 0.7275
C -0.4069 -1.9423 1.3382
C -1.4539 -2.9257 1.0084
O -1.5667 -3.9904 1.5636
O -2.2762 -2.5246 0.0202
H 1.1084 0.8239 -2.3258
H 2.1449 2.2476 -1.9677
H 0.6447 2.4478 -2.9139
H 1.9112 1.9360 0.9613
H 1.4421 -0.2011 1.8947
H -0.9766 -0.4573 -0.0443
H 0.2664 -2.2551 2.1245
H -2.9154 -3.2373 -0.1014

CN(CSC1CCCCC1)c1ccccc1CCO, C16H25NOS

Frequencies (harmonic, cm-1): 26, 38, 51, 64, 69, 92, 120, 136, 151, 174, 232, 243, 250, 262, 270, 298, 310, 340, 352, 365, 388, 437, 441, 450, 489, 507, 512, 554, 581, 605, 668, 734, 742, 759, 764, 801, 805, 809, 840, 865, 867, 884, 901, 907, 918, 940, 960, 963, 980, 997, 1028, 1050, 1054, 1072, 1076, 1094, 1100, 1119, 1121, 1144, 1151, 1158, 1178, 1196, 1208, 1215, 1217, 1240, 1245, 1269, 1292, 1296, 1307, 1311, 1314, 1330, 1336, 1344, 1364, 1371, 1381, 1385, 1387, 1390, 1391, 1450, 1470, 1484, 1485, 1487, 1490, 1492, 1495, 1497, 1508, 1510, 1523, 1530, 1534, 1627, 1647, 2987, 2989, 3003, 3013, 3016, 3020, 3025, 3026, 3043, 3056, 3059, 3072, 3076, 3078, 3081, 3088, 3102, 3103, 3106, 3149, 3171, 3188, 3202, 3211, 3541
Zero-point energy: 244.0 kcal/mol
Entropy at 298.15 K (vibrations below 60 cm^-1 counted as 60): 586.0 J/(mol K)
Rotational constants (GHz): 0.620, 0.214, 0.188

44
C16H25NOS
C 0.0735 -3.1051 0.1989
N -0.3351 -1.7430 0.5303
C 0.5692 -1.1373 1.5161
S 2.2576 -0.8988 0.9381
C 2.0412 0.5026 -0.1967
C 3.2554 0.5681 -1.1181
C 3.1008 1.7153 -2.1142
C 2.8807 3.0463 -1.4030
C 1.6855 2.9699 -0.4588
C 1.8556 1.8254 0.5377
C -1.7021 -1.6226 0.9691
C -2.3313 -2.6492 1.6714
C -3.6520 -2.5241 2.0879
C -4.3523 -1.3589 1.8129
C -3.7239 -0.3332 1.1164
C -2.4047 -0.4410 0.6776
C -1.8105 0.6895 -0.1267
C -1.7799 0.4236 -1.6298
O -0.8300 -0.5542 -2.0058
H 1.0436 -3.0617 -0.2890
H -0.6536 -3.5383 -0.4837
H 0.1674 -3.7483 1.0819
H 0.1485 -0.1842 1.8311
H 0.6546 -1.7737 2.4060
H 1.1634 0.2864 -0.8099
H 4.1570 0.7196 -0.5155
H 3.3709 -0.3807 -1.6428
H 2.2437 1.5053 -2.7604
H 3.9802 1.7684 -2.7573
H 2.7374 3.8445 -2.1324
H 3.7753 3.2987 -0.8256
H 1.5584 3.9131 0.0747
H 0.7739 2.8073 -1.0428
H 2.7366 2.0029 1.1609
H 0.9982 1.7782 1.2122
H -1.7916 -3.5585 1.8918
H -4.1241 -3.3336 2.6263
H -5.3784 -1.2474 2.1326
H -4.2705 0.5745 0.8944
H -0.7993 0.9277 0.2043
H -2.4164 1.5812 0.0436
H -2.7791 0.1202 -1.9591
H -1.5266 1.3518 -2.1476
H -0.5675 -1.0267 -1.1971

CC(=O)O[C@@](N)(O)C[S@](C)=O, C5H11NO4S

Frequencies (harmonic, cm-1): 47, 58, 65, 96, 167, 173, 214, 219, 255, 281, 333, 355, 363, 394, 436, 455, 540, 583, 618, 631, 674, 704, 744, 788, 812, 898, 909, 953, 960, 997, 1036, 1075, 1078, 1098, 1170, 1248, 1258, 1314, 1336, 1398, 1413, 1440, 1456, 1472, 1476, 1480, 1486, 1663, 1755, 3045, 3067, 3074, 3144, 3147, 3152, 3160, 3183, 3496, 3617, 3708
Zero-point energy: 108.9 kcal/mol
Entropy at 298.15 K (vibrations below 60 cm^-1 counted as 60): 466.2 J/(mol K)
Rotational constants (GHz): 1.333, 0.727, 0.626

22
C5H11NO4S
C 1.6415 0.6908 -2.6481
C 1.4727 -0.0622 -1.3651
O 2.3408 -0.1946 -0.5261
O 0.2469 -0.5802 -1.2570
C -0.1095 -1.3183 -0.0047
N -1.3584 -1.9242 -0.1864
O 0.8248 -2.3049 0.2140
C -0.1657 -0.2998 1.1348
S -1.0755 1.1908 0.6604
C -1.1815 1.8583 2.3220
O -2.4501 0.7665 0.2852
H 2.6287 1.1371 -2.6795
H 1.5121 0.0068 -3.4844
H 0.8724 1.4559 -2.7247
H -2.0903 -1.2299 -0.2841
H -1.3387 -2.5575 -0.9721
H 1.6870 -1.8660 0.2273
H -0.6672 -0.7692 1.9796
H 0.8405 0.0142 1.4066
H -1.7343 2.7913 2.2509
H -0.1785 2.0456 2.7018
H -1.7176 1.1495 2.9496

CCN(C[C@@H](C)[Si](C)(C)C)c1ccccc1, C14H25NSi

Frequencies (harmonic, cm-1): 20, 30, 37, 57, 78, 111, 120, 142, 152, 160, 166, 178, 192, 202, 208, 222, 237, 255, 275, 302, 335, 377, 404, 421, 449, 507, 534, 552, 621, 625, 675, 692, 700, 703, 708, 743, 757, 763, 777, 802, 824, 859, 860, 872, 877, 879, 913, 938, 973, 988, 999, 1002, 1021, 1058, 1098, 1101, 1116, 1124, 1175, 1178, 1215, 1221, 1242, 1282, 1287, 1288, 1295, 1307, 1339, 1359, 1372, 1388, 1396, 1407, 1412, 1430, 1459, 1460, 1461, 1471, 1472, 1478, 1489, 1498, 1499, 1502, 1510, 1517, 1528, 1546, 1620, 1654, 3010, 3014, 3019, 3024, 3025, 3026, 3037, 3050, 3064, 3086, 3089, 3104, 3105, 3106, 3108, 3108, 3109, 3113, 3113, 3126, 3177, 3183, 3207, 3215, 3217
Zero-point energy: 225.8 kcal/mol
Entropy at 298.15 K (vibrations below 60 cm^-1 counted as 60): 603.4 J/(mol K)
Rotational constants (GHz): 0.720, 0.270, 0.225

41
C14H25NSi
C 2.6634 -0.6341 2.5352
C 2.1699 -1.1860 1.2029
N 1.3664 -0.2465 0.4458
C -0.0635 -0.2312 0.7015
C -0.9036 -0.7583 -0.4690
C -0.5868 -2.2315 -0.7369
Si -2.7446 -0.4421 -0.2088
C -3.0487 1.4037 -0.1559
C -3.7023 -1.1890 -1.6292
C -3.3004 -1.2156 1.4024
C 1.9589 0.8094 -0.2204
C 1.1859 1.8293 -0.8083
C 1.7860 2.8749 -1.4971
C 3.1664 2.9521 -1.6305
C 3.9400 1.9539 -1.0500
C 3.3575 0.9037 -0.3549
H 3.2634 0.2617 2.3845
H 1.8205 -0.3723 3.1747
H 3.2710 -1.3736 3.0572
H 3.0098 -1.5168 0.5909
H 1.5563 -2.0703 1.3731
H -0.2433 -0.8600 1.5764
H -0.3744 0.7798 0.9816
H -0.6212 -0.1875 -1.3613
H -0.8917 -2.8610 0.1031
H -1.0987 -2.5961 -1.6268
H 0.4838 -2.3746 -0.8899
H -2.6914 1.8860 -1.0678
H -4.1148 1.6187 -0.0655
H -2.5460 1.8751 0.6899
H -3.6095 -2.2755 -1.6454
H -3.3433 -0.8093 -2.5873
H -4.7636 -0.9474 -1.5526
H -3.1016 -2.2885 1.4169
H -4.3725 -1.0774 1.5507
H -2.7893 -0.7686 2.2567
H 0.1092 1.8099 -0.7406
H 1.1563 3.6367 -1.9368
H 3.6271 3.7675 -2.1679
H 5.0180 1.9899 -1.1306
H 4.0013 0.1610 0.0900